**Conformers of C=C(C)C(=C)CO/C=C\Oc1ccccc1 (calculated, gas phase, atoms numbered as in the SMILES, hydrogens last, ±0.4 kJ/mol)**

conformer	shape	energy above the lowest (kJ/mol)
1	C1-C2-C4-C5 175°; C2-C4-C6-O7 -57°; C4-C6-O7-C8 -59°; C6-O7-C8-C9 -32°; C8-C9-O10-C11 146°	0.0
2	C1-C2-C4-C5 178°; C2-C4-C6-O7 180°; C4-C6-O7-C8 -169°; C6-O7-C8-C9 -16°; C8-C9-O10-C11 120°	1.6
3	C1-C2-C4-C5 -179°; C2-C4-C6-O7 -61°; C4-C6-O7-C8 -60°; C6-O7-C8-C9 169°; C8-C9-O10-C11 -141°	2.7
4	C1-C2-C4-C5 -177°; C2-C4-C6-O7 176°; C4-C6-O7-C8 -80°; C6-O7-C8-C9 164°; C8-C9-O10-C11 -141°	2.9
5	C1-C2-C4-C5 -179°; C2-C4-C6-O7 70°; C4-C6-O7-C8 -164°; C6-O7-C8-C9 -19°; C8-C9-O10-C11 131°	4.2